# Electron affinities of radicals (calculated, gas phase, 298.15 K, from a machine-learned potential, ±0.5 kcal/mol)

radical: anion, electron affinity (kcal/mol)
CC(C)C1CCN(C[NH])C1: CC(C)C1CCN(C[NH-])C1, 22.5
[CH2]S(=O)(=O)N1CCC(C(C)C)C1: [CH2-]S(=O)(=O)N1CCC(C(C)C)C1, 50.5
CC(C)C1CC[N]C1: CC(C)C1CC[N-]C1, 15.2
CC(C)N1CC[C](C#N)C1: CC(C)N1CC[C-](C#N)C1, 29.2
CC(C)N1CC[C](C(=O)O)C1: CC(C)N1CC[C-](C(=O)O)C1, 36.6
CC(C)N1CCC(C([O])=O)C1: CC(C)N1CCC(C(=O)[O-])C1, 79.4